Computed vibrations (gas phase, harmonic)

**CS[C@H]1C[C@H](N[C@]2(NO)C[C@@H](Cl)CN[C@H]2F)[C@]1(O)F, C10H18ClF2N3O2S**

Vibrational wavenumbers, cm⁻¹: 27, 44, 66, 79, 103, 112, 128, 138, 164, 171, 191, 202, 222, 241, 256, 259, 282, 314, 333, 354, 366, 378, 438, 455, 463, 487, 495, 512, 556, 607, 627, 645, 691, 692, 716, 727, 750, 767, 796, 836, 882, 900, 910, 923, 952, 956, 965, 982, 985, 1022, 1032, 1049, 1054, 1066, 1071, 1113, 1146, 1149, 1171, 1193, 1201, 1221, 1226, 1233, 1250, 1260, 1266, 1289, 1313, 1319, 1338, 1357, 1367, 1380, 1392, 1398, 1410, 1432, 1460, 1474, 1481, 1489, 1495, 1499, 1502, 1510, 1546, 3050, 3052, 3065, 3078, 3081, 3098, 3106, 3119, 3131, 3136, 3140, 3146, 3165, 3428, 3493, 3576, 3582, 3741
Zero-point energy: 8.152 eV
Entropy at 298.15 K (vibrations below 60 cm^-1 counted as 60): 591.6 J/(mol K)
Rotational constants (GHz): 0.482, 0.187, 0.162

**CS[C@H]1C[C@H](N[C@]2(NO)C[C@@H](Cl)CN[C@@H]2F)[C@]1(O)F, C10H18ClF2N3O2S**

Vibrational wavenumbers, cm⁻¹: 23, 38, 53, 68, 90, 107, 118, 133, 142, 160, 200, 206, 217, 232, 241, 256, 268, 301, 321, 326, 364, 375, 394, 430, 458, 472, 486, 517, 528, 552, 596, 626, 644, 655, 707, 731, 739, 783, 810, 865, 905, 912, 923, 930, 947, 967, 982, 991, 1001, 1029, 1043, 1051, 1059, 1093, 1106, 1128, 1141, 1152, 1160, 1183, 1186, 1205, 1238, 1248, 1252, 1272, 1282, 1288, 1296, 1320, 1338, 1361, 1363, 1370, 1378, 1384, 1391, 1423, 1437, 1478, 1479, 1480, 1490, 1492, 1501, 1517, 1532, 2970, 3029, 3050, 3066, 3083, 3093, 3100, 3112, 3116, 3134, 3142, 3153, 3164, 3459, 3529, 3550, 3654, 3834
Zero-point energy: 8.132 eV
Entropy at 298.15 K (vibrations below 60 cm^-1 counted as 60): 602.4 J/(mol K)
Rotational constants (GHz): 0.424, 0.193, 0.162